# Conformers (computed, isolated molecules, atoms numbered as in the SMILES, hydrogens last, ±0.4 kJ/mol)

## C=CCC[C@]1(F)SC[C@@H]1C(=O)[C@H](CN)NCO

| conformer | shape | relative energy (kJ/mol) |
| --- | --- | --- |
| 1 | C1-C2-C3-C4 1°; C2-C3-C4-C5 -178°; C3-C4-C5-F6 63°; C8-C9-C10-O11 0°; C9-C10-C12-C13 -105° | 0.00 |
| 2 | C1-C2-C3-C4 -120°; C2-C3-C4-C5 60°; C3-C4-C5-F6 52°; C8-C9-C10-O11 -36°; C9-C10-C12-C13 55°; hydrogen bond O17-H···N14 2.01 Å | 0.42 |
| 3 | C1-C2-C3-C4 -116°; C2-C3-C4-C5 -166°; C3-C4-C5-F6 -48°; C8-C9-C10-O11 -45°; C9-C10-C12-C13 -67°; hydrogen bond N15-H···O11 2.19 Å | 2.26 |
| 4 | C1-C2-C3-C4 4°; C2-C3-C4-C5 179°; C3-C4-C5-F6 -49°; C8-C9-C10-O11 -28°; C9-C10-C12-C13 -73°; hydrogen bond O17-H···N14 1.99 Å | 2.77 |
| 5 | C1-C2-C3-C4 -141°; C2-C3-C4-C5 61°; C3-C4-C5-F6 -57°; C8-C9-C10-O11 -20°; C9-C10-C12-C13 -76°; hydrogen bond O17-H···N14 1.93 Å | 4.87 |

## C=CCC[C@]1(F)SC[C@@H]1C(=O)[C@@H](CN)NCO

| conformer | shape | relative energy (kJ/mol) |
| --- | --- | --- |
| 1 | C1-C2-C3-C4 120°; C2-C3-C4-C5 75°; C3-C4-C5-F6 -65°; C8-C9-C10-O11 -80°; C9-C10-C12-C13 75° | 0.00 |
| 2 | C1-C2-C3-C4 -117°; C2-C3-C4-C5 -175°; C3-C4-C5-F6 173°; C8-C9-C10-O11 -82°; C9-C10-C12-C13 -176° | 2.41 |
| 3 | C1-C2-C3-C4 -118°; C2-C3-C4-C5 67°; C3-C4-C5-F6 55°; C8-C9-C10-O11 -109°; C9-C10-C12-C13 115°; hydrogen bond O17-H···N14 1.89 Å | 2.64 |
| 4 | C1-C2-C3-C4 -117°; C2-C3-C4-C5 176°; C3-C4-C5-F6 177°; C8-C9-C10-O11 -3°; C9-C10-C12-C13 154° | 6.58 |
| 5 | C1-C2-C3-C4 -118°; C2-C3-C4-C5 -180°; C3-C4-C5-F6 62°; C8-C9-C10-O11 -148°; C9-C10-C12-C13 70° | 8.63 |

## C=CCC[C@H]1CC[C@]2(O)[C@H]1[C@H](CO)[C@@H](CNC(C)=O)[C@H]2Br

| conformer | shape | relative energy (kJ/mol) |
| --- | --- | --- |
| 1 | C1-C2-C3-C4 -121°; C2-C3-C4-C5 62°; C3-C4-C5-C6 69°; C7-C8-O9-H34 174°; C10-C11-C12-O13 -74°; hydrogen bond O13-H···O19 1.95 Å | 0.00 |
| 2 | C1-C2-C3-C4 -114°; C2-C3-C4-C5 -176°; C3-C4-C5-C6 -173°; C7-C8-O9-H34 177°; C10-C11-C12-O13 -179°; hydrogen bond O13-H···O19 1.93 Å | 6.26 |
| 3 | C1-C2-C3-C4 -117°; C2-C3-C4-C5 179°; C3-C4-C5-C6 178°; C7-C8-O9-H34 174°; C10-C11-C12-O13 72° | 12.97 |
| 4 | C1-C2-C3-C4 118°; C2-C3-C4-C5 176°; C3-C4-C5-C6 69°; C7-C8-O9-H34 173°; C10-C11-C12-O13 -75° | 16.44 |
| 5 | C1-C2-C3-C4 -117°; C2-C3-C4-C5 -178°; C3-C4-C5-C6 72°; C7-C8-O9-H34 173°; C10-C11-C12-O13 -75° | 16.46 |

## C=CCC[C@H]1CC[C@]2(O)[C@@H]1[C@@H](CO)[C@H](CNC(C)=O)[C@H]2Br

| conformer | shape | relative energy (kJ/mol) |
| --- | --- | --- |
| 1 | C1-C2-C3-C4 0°; C2-C3-C4-C5 180°; C3-C4-C5-C6 66°; C7-C8-O9-H34 79°; C10-C11-C12-O13 -176°; hydrogen bond O13-H···O19 1.97 Å | 0.00 |
| 2 | C1-C2-C3-C4 -117°; C2-C3-C4-C5 -178°; C3-C4-C5-C6 66°; C7-C8-O9-H34 82°; C10-C11-C12-O13 -178°; hydrogen bond N16-H···O13 2.02 Å | 0.86 |
| 3 | C1-C2-C3-C4 0°; C2-C3-C4-C5 -180°; C3-C4-C5-C6 178°; C7-C8-O9-H34 81°; C10-C11-C12-O13 -178°; hydrogen bond N16-H···O13 2.02 Å | 2.38 |
| 4 | C1-C2-C3-C4 -117°; C2-C3-C4-C5 66°; C3-C4-C5-C6 66°; C7-C8-O9-H34 81°; C10-C11-C12-O13 -177°; hydrogen bond N16-H···O13 2.09 Å | 5.19 |
| 5 | C1-C2-C3-C4 -119°; C2-C3-C4-C5 -178°; C3-C4-C5-C6 179°; C7-C8-O9-H34 88°; C10-C11-C12-O13 70°; hydrogen bond O13-H···O9 1.81 Å | 6.63 |